Deprotonation enthalpies (computed, isolated molecules, 298.15 K, ±2 kJ/mol)

**O=C(O)CC(Cl)C1CCC1**

ion formed: atom | deprotonation enthalpy (kJ/mol)
O=C([O-])CC(Cl)C1CCC1: O | 1410

**O=C(O)CC(Cl)Cc1ccncc1**

O=C([O-])CC(Cl)Cc1ccncc1: O | 1384

**O=C(O)CC(Cl)Cl**

O=C([O-])CC(Cl)Cl: O | 1395

**O=CC(Cl)CCCO**

O=C[C-](Cl)CCCO: C | 1435

**O=CC(Cl)COc1ccccc1**

O=C[C-](Cl)COc1ccccc1: C | 1423